## Computed enthalpies of homolysis (isolated molecules, 298.15 K, some bonds left out, machine-learned potential, ±1.9 kJ/mol)

### CC(=O)C(C)(N)O

bond: radicals formed; enthalpy of homolysis (kJ/mol)
- C-C: CC(=O)[C](N)O + [CH3]; 282.9
- C-N: C[C](O)C(C)=O + [NH2]; 301.1
- C-O: C[C](N)C(C)=O + [OH]; 333.4
- C-C: C[C]=O + C[C](N)O; 335.8
- C-C: [CH3] + CC(N)(O)[C]=O; 366.6
- C-H: [CH2]C(=O)C(C)(N)O + [H]; 400.1
- N-H: CC(=O)C(C)([NH])O + [H]; 426.2
- C-H: [CH2]C(N)(O)C(C)=O + [H]; 428.5

### CCC(=N)OCCCl

- C-O: CCC(=N)[O] + [CH2]CCl; 329.4
- C-C: [CH3] + [CH2]C(=N)OCCCl; 351.5
- C-Cl: [CH2]COC(=N)CC + [Cl]; 355.5
- C-C: [CH2]OC(=N)CC + [CH2]Cl; 367.9
- C-H: C[CH]C(=N)OCCCl + [H]; 386.5
- C-C: [CH2]C + N=[C]OCCCl; 395.6
- C-H: CCC(=N)OC[CH]Cl + [H]; 408.9
- C-O: CC[C]=N + [O]CCCl; 409.2
- C-H: CCC(=N)O[CH]CCl + [H]; 411.3
- N-H: CCC(=[N])OCCCl + [H]; 412.1
- C-H: [CH2]CC(=N)OCCCl + [H]; 426.7